# Bonds broken and formed, computed (gas phase, 298.15 K, bond dissociation enthalpies in kcal/mol, ±0.5 kcal/mol)

COC(=O)CC#CCC(N)=O + C -> CC(N)=O + CC#CCC(=O)OC: ΔH 5.7 kcal/mol
  broken: C-C in COC(=O)CC#CCC(N)=O 80.0, C-H in C 104.7
  formed: C-C in CC(N)=O 87.7, C-H in CC#CCC(=O)OC 91.3

C=CCC=Cc1cccc(C)c1 + F -> C=CCF + C=Cc1cccc(C)c1: ΔH 14.3 kcal/mol
  broken: C-C in C=CCC=Cc1cccc(C)c1 86.2, F-H in F 136.3
  formed: C-F in C=CCF 97.3, C-H in C=Cc1cccc(C)c1 110.9

O=CC1CCN(Br)C1 + Cl -> O=CC1CCN(Cl)C1 + Br: ΔH 5.6 kcal/mol
  broken: N-Br in O=CC1CCN(Br)C1 44.7, Cl-H in Cl 103.0
  formed: N-Cl in O=CC1CCN(Cl)C1 54.9, Br-H in Br 87.2